Calculated bond dissociation enthalpies (isolated molecules, 298.15 K, some bonds left out, ±2 kJ/mol):

Cc1cc(N(C)C)ccn1:

bond,radicals formed,bond dissociation enthalpy (kJ/mol)
C-C,[CH3] + CN(C)c1c[c]ncc1,417
C-H,[CH2]c1cc(N(C)C)ccn1 + [H],383
C-H,[CH2]N(C)c1ccnc(C)c1 + [H],380

CC(=Cc1cccc2sncc12)c1nn[nH]n1:

bond,radicals formed,bond dissociation enthalpy (kJ/mol)
C-C,C[C]=Cc1cccc2sncc12 + [c]1nn[nH]n1,521
C-C,[CH]=C(C)c1nn[nH]n1 + [c]1cccc2sncc12,494
C-H,CC(=Cc1cc[c]c2sncc12)c1nn[nH]n1 + [H],476
C-H,CC(=Cc1c[c]cc2sncc12)c1nn[nH]n1 + [H],472
C-H,CC(=Cc1[c]ccc2sncc12)c1nn[nH]n1 + [H],470
C-H,CC(=Cc1cccc2sn[c]c12)c1nn[nH]n1 + [H],460
C-H,CC(=[C]c1cccc2sncc12)c1nn[nH]n1 + [H],429
C-C,[CH3] + [C](=Cc1cccc2sncc12)c1nn[nH]n1,424
N-H,CC(=Cc1cccc2sncc12)C1=N[N]N=N1 + [H],419
C-H,[CH2]C(=Cc1cccc2sncc12)c1nn[nH]n1 + [H],361

CC(=O)OCOC(=O)NCF:

bond,radicals formed,bond dissociation enthalpy (kJ/mol)
N-H,CC(=O)OCOC(=O)[N]CF + [H],465
C-F,[CH2]NC(=O)OCOC(C)=O + [F],461
C-H,CC(=O)O[CH]OC(=O)NCF + [H],435
C-N,CC(=O)OCOC([NH])=O + [CH2]F,431
C-N,CC(=O)OCO[C]=O + [NH]CF,427
C-H,CC(=O)OCOC(=O)N[CH]F + [H],418
C-H,[CH2]C(=O)OCOC(=O)NCF + [H],412
C-O,CC(=O)OC[O] + O=[C]NCF,409
C-O,C[C]=O + [O]COC(=O)NCF,404
C-C,[CH3] + O=[C]OCOC(=O)NCF,400
C-O,[CH2]OC(C)=O + [O]C(=O)NCF,384
C-O,CC([O])=O + [CH2]OC(=O)NCF,378